Geometry, calculated (gas phase, Å, at the energy minimum):

O=S(=O)(Nc1ccc2c(c1)CCO2)c1cccnn1, C12H11N3O3S:

Rotational constants (GHz): 0.598, 0.239, 0.207

30
O=S(=O)(Nc1ccc2c(c1)CCO2)c1cccnn1
O 0.399 -2.790 0.849
S -0.731 -2.275 1.549
O -1.397 -3.026 2.556
N -0.320 -0.849 2.231
C 0.251 0.177 1.412
C -0.498 1.309 1.097
C 0.047 2.335 0.328
C 1.342 2.167 -0.129
C 2.096 1.037 0.173
C 1.563 0.033 0.958
C 3.465 1.230 -0.420
C 3.207 2.411 -1.365
O 2.018 3.076 -0.883
C -1.925 -1.848 0.294
C -1.828 -2.375 -0.990
C -2.815 -1.989 -1.869
C -3.789 -1.113 -1.393
N -3.814 -0.629 -0.152
N -2.866 -1.008 0.701
H -1.076 -0.535 2.827
H -1.520 1.379 1.445
H -0.522 3.219 0.084
H 2.128 -0.848 1.225
H 3.835 0.357 -0.952
H 4.187 1.487 0.357
H 3.004 2.063 -2.379
H 4.005 3.146 -1.386
H -1.015 -3.036 -1.252
H -2.840 -2.338 -2.890
H -4.592 -0.766 -2.027

N[C@@H]1C[C@@H]2CCN[C@]2(/C=C/c2ccc([N+](=O)[O-])c(S)c2)N1, C14H18N4O2S:

Rotational constants (GHz): 0.661, 0.106, 0.095

39
N[C@@H]1C[C@@H]2CCN[C@]2(/C=C/c2ccc([N+](=O)[O-])c(S)c2)N1
N -1.364 -4.616 -0.465
C -0.514 -3.482 -0.182
C 0.588 -3.631 0.862
C 0.892 -2.194 1.290
C 1.070 -2.005 2.799
C -0.357 -1.771 3.271
N -0.856 -0.864 2.239
C -0.416 -1.397 0.956
C -0.197 -0.307 -0.055
C -0.249 1.003 0.208
C -0.043 2.080 -0.765
C 0.064 1.862 -2.147
C 0.265 2.924 -2.999
C 0.381 4.223 -2.501
N 0.588 5.266 -3.503
O 0.171 5.053 -4.631
O 1.185 6.289 -3.178
C 0.281 4.485 -1.131
S 0.300 6.032 -0.303
C 0.059 3.384 -0.293
N -1.317 -2.427 0.417
H -1.729 -4.990 0.402
H -0.845 -5.348 -0.931
H -0.064 -3.179 -1.139
H 1.462 -4.157 0.481
H 0.182 -4.199 1.703
H 1.734 -1.791 0.728
H 1.668 -1.118 3.006
H 1.545 -2.865 3.270
H -0.907 -2.720 3.301
H -0.417 -1.304 4.252
H -1.864 -0.785 2.256
H 0.023 -0.660 -1.059
H -0.438 1.302 1.232
H -0.018 0.866 -2.555
H 0.335 2.779 -4.066
H 0.819 6.750 -1.302
H -0.026 3.564 0.771
H -1.991 -2.052 -0.238

N[C@@H]1C[C@@H]2CCN[C@]2(/C=C\c2ccc([N+](=O)[O-])c(S)c2)N1, C14H18N4O2S:

Rotational constants (GHz): 0.557, 0.164, 0.152

39
N[C@@H]1C[C@@H]2CCN[C@]2(/C=C\c2ccc([N+](=O)[O-])c(S)c2)N1
N -0.269 -2.263 -1.527
C 0.571 -1.570 -0.586
C 1.422 -2.506 0.256
C 1.828 -1.670 1.473
C 1.632 -2.365 2.826
C 0.235 -1.923 3.239
N 0.260 -0.513 2.851
C 0.812 -0.474 1.497
C 1.525 0.845 1.319
C 1.327 1.833 0.440
C 0.265 1.938 -0.590
C 0.554 1.726 -1.943
C -0.452 1.827 -2.884
C -1.744 2.176 -2.499
N -2.728 2.236 -3.580
O -2.549 1.503 -4.539
O -3.663 3.026 -3.484
C -2.065 2.437 -1.162
S -3.629 2.816 -0.463
C -1.027 2.303 -0.228
N -0.150 -0.847 0.464
H -0.975 -2.788 -1.023
H -0.751 -1.612 -2.132
H 1.218 -0.900 -1.170
H 2.271 -2.904 -0.295
H 0.791 -3.343 0.563
H 2.845 -1.297 1.359
H 1.736 -3.447 2.750
H 2.353 -1.996 3.555
H 0.049 -2.022 4.307
H -0.524 -2.494 2.691
H -0.660 -0.091 2.867
H 2.337 0.975 2.027
H 2.010 2.676 0.477
H 1.557 1.467 -2.248
H -0.262 1.639 -3.930
H -4.238 3.170 -1.597
H -1.246 2.491 0.816
H -0.667 -0.058 0.102

FCCC[C@@H](Cl)c1cccs1, C8H10ClFS:

Rotational constants (GHz): 1.077, 0.506, 0.401

21
FCCC[C@@H](Cl)c1cccs1
F -0.418 -3.899 0.146
C 0.626 -2.987 0.252
C 0.180 -1.636 -0.248
C -0.960 -1.064 0.585
C -1.443 0.269 0.036
Cl -2.866 0.814 1.005
C -0.400 1.331 0.006
C -0.001 2.058 -1.081
C 1.055 2.963 -0.785
C 1.433 2.903 0.524
S 0.514 1.755 1.402
H 1.458 -3.374 -0.334
H 0.914 -2.947 1.303
H 1.041 -0.963 -0.223
H -0.126 -1.730 -1.292
H -0.637 -0.925 1.619
H -1.798 -1.760 0.598
H -1.823 0.143 -0.976
H -0.451 1.944 -2.056
H 1.506 3.626 -1.506
H 2.195 3.478 1.024

CC(=O)CCC(CN)CN, C7H16N2O:

Rotational constants (GHz): 2.524, 0.714, 0.639

26
CC(=O)CCC(CN)CN
C -2.359 0.979 2.441
C -0.959 0.870 1.898
O -0.303 1.854 1.629
C -0.409 -0.533 1.746
C 0.788 -0.656 0.813
C 0.420 -0.825 -0.662
C -0.384 0.341 -1.231
N 0.424 1.554 -1.334
C 1.696 -1.068 -1.465
N 1.420 -1.141 -2.899
H -2.595 2.014 2.666
H -3.059 0.597 1.696
H -2.471 0.362 3.332
H -0.135 -0.841 2.761
H -1.220 -1.201 1.445
H 1.426 0.221 0.940
H 1.383 -1.520 1.114
H -0.212 -1.714 -0.760
H -0.712 0.065 -2.233
H -1.297 0.477 -0.634
H 0.576 1.938 -0.408
H -0.081 2.260 -1.852
H 2.122 -2.023 -1.152
H 2.419 -0.286 -1.214
H 1.301 -0.200 -3.253
H 2.221 -1.523 -3.383

C[P@@](c1ccncc1N)[C@@H](F)CC(=O)c1ccccc1, C15H16FN2OP:

Rotational constants (GHz): 0.796, 0.145, 0.131

36
C[P@@](c1ccncc1N)[C@@H](F)CC(=O)c1ccccc1
C 1.675 2.675 0.417
P 1.016 1.056 0.957
C 0.454 1.390 2.657
C 0.589 2.620 3.300
C 0.181 2.769 4.617
N -0.356 1.770 5.325
C -0.486 0.597 4.721
C -0.100 0.332 3.398
N -0.222 -0.950 2.898
C -0.644 1.106 0.103
F -1.129 2.409 -0.024
C -0.586 0.489 -1.279
C -0.490 -1.021 -1.212
O -0.573 -1.602 -0.144
C -0.317 -1.780 -2.480
C -0.265 -1.145 -3.721
C -0.111 -1.892 -4.883
C -0.008 -3.276 -4.809
C -0.058 -3.915 -3.572
C -0.212 -3.172 -2.412
H 1.922 2.605 -0.643
H 0.976 3.494 0.563
H 2.599 2.871 0.959
H 1.011 3.469 2.782
H 0.281 3.720 5.122
H -0.918 -0.206 5.312
H -0.264 -1.094 1.900
H -0.830 -1.561 3.414
H -1.358 0.562 0.722
H -1.495 0.752 -1.827
H 0.253 0.889 -1.853
H -0.348 -0.070 -3.791
H -0.072 -1.395 -5.842
H 0.111 -3.857 -5.713
H 0.024 -4.991 -3.517
H -0.253 -3.647 -1.443